## Conformers (calculated, isolated molecules, atoms numbered as in the SMILES, hydrogens last, ±0.4 kJ/mol)

### CC[C@@H]1C[C@H](OC)CC[C@@H]1Cl

| conformer | shape | ΔE (kJ/mol) |
| --- | --- | --- |
| 1 | C1-C2-C3-C4 -179°; C4-C5-O6-C7 166°; C2 on C3 equatorial; O6 on C5 equatorial; Cl11 on C10 axial | 0.0 |
| 2 | C1-C2-C3-C4 -179°; C4-C5-O6-C7 73°; C2 on C3 equatorial; O6 on C5 equatorial; Cl11 on C10 axial | 0.0 |
| 3 | C1-C2-C3-C4 -68°; C4-C5-O6-C7 73°; C2 on C3 equatorial; O6 on C5 equatorial; Cl11 on C10 axial | 2.5 |
| 4 | C1-C2-C3-C4 -179°; C4-C5-O6-C7 -59°; C2 on C3 equatorial; O6 on C5 equatorial; Cl11 on C10 axial | 7.2 |
| 5 | C1-C2-C3-C4 -68°; C4-C5-O6-C7 -59°; C2 on C3 equatorial; O6 on C5 equatorial; Cl11 on C10 axial | 9.6 |

### CC[C@@H]1C[C@H](OC)CC[C@H]1Cl

| conformer | shape | ΔE (kJ/mol) |
| --- | --- | --- |
| 1 | C1-C2-C3-C4 -64°; C4-C5-O6-C7 165°; C2 on C3 equatorial; O6 on C5 equatorial; Cl11 on C10 equatorial | 0.0 |
| 2 | C1-C2-C3-C4 -62°; C4-C5-O6-C7 76°; C2 on C3 equatorial; O6 on C5 equatorial; Cl11 on C10 equatorial | 0.3 |
| 3 | C1-C2-C3-C4 68°; C4-C5-O6-C7 75°; C2 on C3 equatorial; O6 on C5 equatorial; Cl11 on C10 equatorial | 0.7 |
| 4 | C1-C2-C3-C4 -133°; C4-C5-O6-C7 70°; C2 on C3 equatorial; O6 on C5 equatorial; Cl11 on C10 equatorial | 7.9 |
| 5 | C1-C2-C3-C4 -61°; C4-C5-O6-C7 -64°; C2 on C3 equatorial; O6 on C5 equatorial; Cl11 on C10 equatorial | 9.4 |

### CC(=O)NCOc1ccccc1P(C)C

| conformer | shape | ΔE (kJ/mol) |
| --- | --- | --- |
| 1 | C1-C2-N4-C5 -168°; C2-N4-C5-O6 78°; N4-C5-O6-C7 -177°; C5-O6-C7-C8 -8°; C11-C12-P13-C14 11° | 0.0 |
| 2 | C1-C2-N4-C5 177°; C2-N4-C5-O6 -121°; N4-C5-O6-C7 71°; C5-O6-C7-C8 9°; C11-C12-P13-C14 127° | 0.3 |
| 3 | C1-C2-N4-C5 169°; C2-N4-C5-O6 -81°; N4-C5-O6-C7 -65°; C5-O6-C7-C8 -20°; C11-C12-P13-C14 128° | 2.9 |
| 4 | C1-C2-N4-C5 16°; C2-N4-C5-O6 74°; N4-C5-O6-C7 -180°; C5-O6-C7-C8 0°; C11-C12-P13-C14 -127° | 8.8 |

### CC(=O)CCOO

| conformer | shape | ΔE (kJ/mol) |
| --- | --- | --- |
| 1 | C1-C2-C4-C5 93°; C2-C4-C5-O6 41°; C4-C5-O6-O7 60°; C5-O6-O7-H15 -92°; hydrogen bond O7-H···O3 2.02 Å | 0.0 |
| 2 | C1-C2-C4-C5 -173°; C2-C4-C5-O6 -65°; C4-C5-O6-O7 106°; C5-O6-O7-H15 -69°; hydrogen bond O7-H···O3 1.87 Å | 3.5 |
| 3 | C1-C2-C4-C5 -180°; C2-C4-C5-O6 -176°; C4-C5-O6-O7 -66°; C5-O6-O7-H15 -114° | 5.4 |
| 4 | C1-C2-C4-C5 -66°; C2-C4-C5-O6 -68°; C4-C5-O6-O7 73°; C5-O6-O7-H15 -108° | 6.2 |
| 5 | C1-C2-C4-C5 -159°; C2-C4-C5-O6 72°; C4-C5-O6-O7 -175°; C5-O6-O7-H15 102° | 6.5 |

### COC(=O)c1ccc(Cc2ccccc2)cn1

| conformer | shape | ΔE (kJ/mol) |
| --- | --- | --- |
| 1 | C1-O2-C3-O4 0°; O2-C3-C5-C6 180°; C7-C8-C9-C10 -35°; C8-C9-C10-C11 -68° | 0.0 |
| 2 | C1-O2-C3-O4 -1°; O2-C3-C5-C6 178°; C7-C8-C9-C10 -62°; C8-C9-C10-C11 112° | 0.0 |
| 3 | C1-O2-C3-O4 0°; O2-C3-C5-C6 178°; C7-C8-C9-C10 -66°; C8-C9-C10-C11 109° | 0.2 |
| 4 | C1-O2-C3-O4 0°; O2-C3-C5-C6 179°; C7-C8-C9-C10 115°; C8-C9-C10-C11 111° | 1.7 |
| 5 | C1-O2-C3-O4 0°; O2-C3-C5-C6 3°; C7-C8-C9-C10 54°; C8-C9-C10-C11 60° | 5.3 |

### OCc1csnc1Cl

| conformer | shape | ΔE (kJ/mol) |
| --- | --- | --- |
| 1 | H9-O1-C2-C3 180°; O1-C2-C3-C4 0° | 0.0 |
| 2 | H9-O1-C2-C3 -72°; O1-C2-C3-C4 -12° | 1.3 |
| 3 | H9-O1-C2-C3 -56°; O1-C2-C3-C4 106° | 4.6 |